Reaction energies (computed, gas phase, 298.15 K, ±0.5 kcal/mol)

| reaction | ΔH (kcal/mol) |
| --- | --- |
| C=CCC#[N+][O-] + hydrogen bromide (Br) → CC(Br)CC#[N+][O-] | -19.0 |
| C=CCC#[N+][O-] + hydrogen ([H][H]) → CCCC#[N+][O-] | -31.4 |
| C=CCC#[N+][O-] + hydrogen bromide (Br) → [O-][N+]#CCCCBr | -17.7 |
| C=CCC#[N+][O-] + water (O) → CC(O)CC#[N+][O-] | -13.4 |
| C=CCC#[N+][O-] + bromine (BrBr) → [O-][N+]#CCC(Br)CBr | -28.5 |
| C=CCC#[N+][O-] + chlorine (ClCl) → C=CC(Cl)C#[N+][O-] + hydrogen chloride (Cl) | -24.2 |
| C=CCC#[N+][O-] + hydrogen chloride (Cl) → [O-][N+]#CCCCCl | -15.5 |
| C=CCC#[N+][O-] + methane (C) → propene (C=CC) + CC#[N+][O-] | 1.3 |
| CC#[N+][O-] + chlorine (ClCl) → [O-][N+]#CCCl + hydrogen chloride (Cl) | -21.6 |
| CC#[N+][O-] + methane (C) → C#[N+][O-] + ethane (CC) | 7.4 |
| CC(=O)C#[N+][O-] + methane (C) → C#[N+][O-] + acetone (CC(C)=O) | 1.5 |
| CC(=O)C#[N+][O-] + hydrogen ([H][H]) → CC(O)C#[N+][O-] | -15.1 |
| CC(=O)C#[N+][O-] + hydrogen cyanide (C#N) → CC(O)(C#N)C#[N+][O-] | -5.2 |
| CC(=O)C#[N+][O-] + methane (C) → ethane (CC) + O=CC#[N+][O-] | 11.1 |
| CC(=O)C#[N+][O-] + hydroxylamine (NO) → CC(C#[N+][O-])=NO + water (O) | -13.2 |
| CC(=O)C#[N+][O-] + chlorine (ClCl) → O=C(C#[N+][O-])CCl + hydrogen chloride (Cl) | -22.4 |
| CC(=O)C#[N+][O-] + water (O) → CC(O)(O)C#[N+][O-] | -3.3 |
| COC#[N+][O-] + chlorine (ClCl) → [O-][N+]#COCCl + hydrogen chloride (Cl) | -25.6 |
| COC(=O)C#[N+][O-] + chlorine (ClCl) → O=C(C#[N+][O-])OCCl + hydrogen chloride (Cl) | -25.0 |
| COC(=O)C#[N+][O-] + methane (C) → CC#[N+][O-] + methyl formate (COC=O) | 0.0 |
| COC(=O)C#[N+][O-] + water (O) → methanol (CO) + O=C(O)C#[N+][O-] | 5.9 |
| COC(=O)C#[N+][O-] + methane (C) → C#[N+][O-] + methyl acetate (COC(C)=O) | -2.4 |
| COCC#[N+][O-] + methane (C) → CC#[N+][O-] + dimethyl ether (COC) | 1.7 |
| COCC#[N+][O-] + methane (C) → C#[N+][O-] + CCOC | 3.2 |
| COCC#[N+][O-] + chlorine (ClCl) → [O-][N+]#CCOCCl + hydrogen chloride (Cl) | -31.1 |
| COCC#[N+][O-] + chlorine (ClCl) → COC(Cl)C#[N+][O-] + hydrogen chloride (Cl) | -28.4 |
| CP(C)C#[N+][O-] + chlorine (ClCl) → CP(C#[N+][O-])CCl + hydrogen chloride (Cl) | -25.2 |
| C[Si](C)(C)C#[N+][O-] + chlorine (ClCl) → C[Si](C)(C#[N+][O-])CCl + hydrogen chloride (Cl) | -24.6 |